## Vibrations, calculated (isolated molecules, harmonic)

### CO[C@@](O)([SiH3])CC(C)=O, C5H12O3Si

Frequencies (harmonic, cm-1): 55, 86, 109, 136, 137, 168, 206, 208, 243, 293, 334, 390, 400, 490, 525, 583, 615, 649, 664, 736, 816, 895, 914, 954, 961, 966, 999, 1041, 1088, 1099, 1161, 1184, 1204, 1224, 1261, 1335, 1396, 1436, 1467, 1474, 1477, 1483, 1504, 1518, 1753, 2250, 2263, 2276, 3012, 3042, 3067, 3098, 3114, 3126, 3150, 3167, 3643
Zero-point energy: 4.516 eV
Entropy at 298.15 K (vibrations below 60 cm^-1 counted as 60): 441.2 J/(mol K)
Rotational constants (GHz): 2.088, 0.917, 0.851

### CO[C@@](O)([SiH3])CC(F)(F)F, C4H9F3O2Si

Frequencies (harmonic, cm-1): 38, 106, 135, 139, 170, 194, 213, 234, 292, 328, 343, 388, 399, 420, 508, 545, 559, 637, 660, 699, 733, 858, 875, 932, 956, 966, 996, 1030, 1074, 1097, 1182, 1188, 1208, 1229, 1289, 1313, 1359, 1408, 1468, 1479, 1512, 1524, 2239, 2268, 2298, 3043, 3083, 3119, 3138, 3154, 3805
Zero-point energy: 3.647 eV
Entropy at 298.15 K (vibrations below 60 cm^-1 counted as 60): 438.0 J/(mol K)
Rotational constants (GHz): 1.468, 0.909, 0.731

### CO[C@@](O)([SiH3])CC1CC1, C6H14O2Si

Frequencies (harmonic, cm-1): 71, 100, 111, 124, 135, 200, 213, 227, 302, 328, 342, 386, 421, 452, 565, 641, 648, 720, 787, 817, 841, 874, 918, 934, 958, 965, 972, 994, 1048, 1056, 1083, 1103, 1151, 1174, 1176, 1184, 1209, 1224, 1231, 1291, 1314, 1382, 1428, 1472, 1475, 1479, 1506, 1517, 1518, 2251, 2261, 2269, 3010, 3037, 3087, 3093, 3137, 3145, 3147, 3186, 3225, 3241, 3757
Zero-point energy: 5.202 eV
Entropy at 298.15 K (vibrations below 60 cm^-1 counted as 60): 434.1 J/(mol K)
Rotational constants (GHz): 2.267, 0.839, 0.745

### CO[C@@](O)([SiH3])CCCl, C4H11ClO2Si

Frequencies (harmonic, cm-1): 52, 106, 128, 168, 180, 214, 238, 248, 319, 352, 401, 420, 484, 533, 632, 659, 666, 709, 847, 905, 933, 954, 971, 1003, 1037, 1060, 1106, 1124, 1179, 1209, 1224, 1262, 1339, 1359, 1387, 1465, 1479, 1487, 1509, 1522, 2218, 2271, 2296, 3025, 3044, 3096, 3104, 3109, 3151, 3161, 3800
Zero-point energy: 4.038 eV
Entropy at 298.15 K (vibrations below 60 cm^-1 counted as 60): 419.2 J/(mol K)
Rotational constants (GHz): 1.810, 1.046, 0.825

### CO[C@@](O)([SiH3])CNC(C)=O, C5H13NO3Si

Frequencies (harmonic, cm-1): 36, 58, 78, 107, 136, 145, 179, 209, 214, 252, 279, 328, 385, 399, 456, 466, 555, 618, 626, 638, 649, 696, 751, 845, 914, 953, 961, 970, 999, 1029, 1064, 1089, 1118, 1125, 1184, 1187, 1229, 1299, 1332, 1392, 1410, 1460, 1471, 1473, 1480, 1496, 1505, 1518, 1570, 1716, 2242, 2257, 2278, 3008, 3062, 3069, 3096, 3126, 3144, 3146, 3156, 3547, 3668
Zero-point energy: 5.012 eV
Entropy at 298.15 K (vibrations below 60 cm^-1 counted as 60): 467.8 J/(mol K)
Rotational constants (GHz): 2.048, 0.669, 0.620

### CO[C@@](O)([SiH3])Cc1ccncc1, C8H13NO2Si

Frequencies (harmonic, cm-1): 39, 71, 73, 109, 125, 174, 199, 210, 247, 278, 321, 376, 387, 402, 425, 498, 538, 590, 640, 650, 678, 713, 769, 820, 849, 890, 892, 918, 958, 965, 981, 1001, 1004, 1009, 1029, 1093, 1094, 1108, 1162, 1184, 1210, 1234, 1239, 1247, 1284, 1314, 1372, 1386, 1446, 1476, 1482, 1506, 1517, 1531, 1608, 1647, 2254, 2265, 2275, 3014, 3058, 3097, 3113, 3149, 3169, 3174, 3188, 3208, 3736
Zero-point energy: 5.373 eV
Entropy at 298.15 K (vibrations below 60 cm^-1 counted as 60): 469.2 J/(mol K)
Rotational constants (GHz): 1.757, 0.472, 0.429